Bonds broken and formed (calculated, gas phase, 298.15 K, bond dissociation enthalpies in kJ/mol, from a machine-learned potential, ±2 kJ/mol)

COCC(=O)C=CCO + hydrogen fluoride (F) -> fluoromethane (CF) + O=C(C=CCO)CO; broken C-O in COCC(=O)C=CCO 346.6, F-H in hydrogen fluoride (F) 570.3; formed C-F in fluoromethane (CF) 461.5, O-H in O=C(C=CCO)CO 453.9; ΔH 916.9 - 915.4 = 1.5 kJ/mol